Heats of reaction (computed, gas phase, 298.15 K, ±2 kJ/mol)

reaction	heat of reaction (kJ/mol)
CCCNCSC + hydrogen peroxide (OO) = CCCNCS(C)=O + water (O)	-220